Acidities, computed (isolated molecules, 298.15 K, machine-learned potential, ±0.6 kcal/mol):

O=C1OC(c2ccccc2)CC1C(F)(F)F:

ion formed: atom | deprotonation enthalpy (kcal/mol)
O=C1OC(c2ccccc2)C[C-]1C(F)(F)F: C | 346.2

O=C1OC(c2ccccc2)CC1CO:

O=C1OC(c2ccccc2)C[C-]1CO: C | 358.3
O=C1OC(c2ccccc2)CC1C[O-]: O | 361.8

O=C1OC(c2ccccc2)CC1Cl:

O=C1OC(c2ccccc2)C[C-]1Cl: C | 356.1

O=CC1CC(Br)C(=O)O1:

O=C[C-]1CC(Br)C(=O)O1: C | 347.8
O=CC1C[C-](Br)C(=O)O1: C | 348.8